**Calculated electron affinities of radicals (gas phase, 298.15 K, from a machine-learned potential, ±2 kJ/mol)**

radical: anion; electron affinity (kJ/mol)
C[N]C1CCSC1OC: C[N-]C1CCSC1OC; 110.4
CC(C[NH])OS(C)(=O)=O: CC(C[NH-])OS(C)(=O)=O; 156.7
O=CCOC(=O)[C](O)F: O=CCOC(=O)[C-](O)F; 164.0
CS[CH]C(=O)C=CCF: CS[CH-]C(=O)C=CCF; 210.5
[CH2]C(=O)CC(Cl)CF: [CH2-]C(=O)CC(Cl)CF; 228.5
C[N]c1cnns1: C[N-]c1cnns1; 232.6
[CH2]S(=O)(=O)OC(C)CN: [CH2-]S(=O)(=O)OC(C)CN; 241.2
C#C[CH]C(=O)CC=O: C#C[CH-]C(=O)CC=O; 244.9
O=C[CH]OC(=O)C(O)F: O=C[CH-]OC(=O)C(O)F; 268.0
[NH]C(=O)C12CCC1CC2: [NH-]C(=O)C12CCC1CC2; 279.9
C#CCC(=O)[CH]C=O: C#CCC(=O)[CH-]C=O; 293.8
CC([O])=C[N+](=O)[O-]: CC([O-])=C[N+](=O)[O-]; 326.3
[C]#CCC(=O)CC=O: [C-]#CCC(=O)CC=O; 343.6
[O]C(F)C(=O)OCC=O: O=CCOC(=O)C([O-])F; 346.5